Bond dissociation enthalpies of C1CCN(C2CC2)CC1 (calculated, gas phase, 298.15 K, from a machine-learned potential, ±0.5 kcal/mol)

bond: radicals formed; bond dissociation enthalpy (kcal/mol)
C-H: [CH]1CC1N1CCCCC1 + [H] (hydrogen atom); 109.4
C-H: [CH]1CCCN(C2CC2)C1 + [H] (hydrogen atom); 100.3
C-H: C1CCN([C]2CC2)CC1 + [H] (hydrogen atom); 99.4
C-H: [CH]1CCN(C2CC2)CC1 + [H] (hydrogen atom); 99.3
C-H: [CH]1CCCCN1C1CC1 + [H] (hydrogen atom); 92.5
C-N: C1CC[N]CC1 + [CH]1CC1; 91.9